Calculated proton affinities (gas phase, 298.15 K, from a machine-learned potential, ±0.5 kcal/mol)

CS(=O)CCc1ccc(C(F)(F)F)cc1

| ion formed | atom | proton affinity (kcal/mol) |
| --- | --- | --- |
| CS(=[OH+])CCc1ccc(C(F)(F)F)cc1 | O | 212.7 |

CC(C)(C)c1ccnc(CO)c1

| ion formed | atom | proton affinity (kcal/mol) |
| --- | --- | --- |
| CC(C)(C)c1cc[nH+]c(CO)c1 | N | 232.9 |

NCc1cccc(N)c1Cl

| ion formed | atom | proton affinity (kcal/mol) |
| --- | --- | --- |
| Nc1cccc(C[NH3+])c1Cl | N | 224.4 |
| NCc1cccc([NH3+])c1Cl | N | 210.4 |

O=C(CCc1ccccc1)c1cccc(O)c1

| ion formed | atom | proton affinity (kcal/mol) |
| --- | --- | --- |
| Oc1cccc(C(=[OH+])CCc2ccccc2)c1 | O | 209.3 |
| O=C(CCc1ccccc1)c1cccc([OH2+])c1 | O | 185.8 |

CC(C)(C)c1cc2cccc(C(N)=O)c2[nH]1

| ion formed | atom | proton affinity (kcal/mol) |
| --- | --- | --- |
| CC(C)(C)c1cc2cccc(C(N)=[OH+])c2[nH]1 | O | 213.1 |

C=CCCC(CN)C(F)(F)F

| ion formed | atom | proton affinity (kcal/mol) |
| --- | --- | --- |
| C=CCCC(C[NH3+])C(F)(F)F | N | 220.3 |

ON=CC1CCC(Oc2ncsn2)C1

| ion formed | atom | proton affinity (kcal/mol) |
| --- | --- | --- |
| O[NH+]=CC1CCC(Oc2ncsn2)C1 | N | 219.4 |
| ON=CC1CCC(Oc2nsc[nH+]2)C1 | N | 218.7 |
| ON=CC1CCC(Oc2ncs[nH+]2)C1 | N | 215.8 |

OCCC1C=CCC1

| ion formed | atom | proton affinity (kcal/mol) |
| --- | --- | --- |
| [OH2+]CCC1C=CCC1 | O | 199.3 |

COC(=O)c1cccc2cc(C(N)=O)[nH]c12

| ion formed | atom | proton affinity (kcal/mol) |
| --- | --- | --- |
| COC(=O)c1cccc2cc(C(N)=[OH+])[nH]c12 | O | 214.3 |
| COC(=[OH+])c1cccc2cc(C(N)=O)[nH]c12 | O | 205.6 |
| C[OH+]C(=O)c1cccc2cc(C(N)=O)[nH]c12 | O | 184.2 |

NCC1(C(N)=O)CCCN1

| ion formed | atom | proton affinity (kcal/mol) |
| --- | --- | --- |
| NCC1(C(N)=O)CCC[NH2+]1 | N | 235.8 |
| NC(=O)C1(C[NH3+])CCCN1 | N | 230.9 |
| NCC1(C(N)=[OH+])CCCN1 | O | 229.8 |

C=CC(CN)N=C=O

| ion formed | atom | proton affinity (kcal/mol) |
| --- | --- | --- |
| C=CC(C[NH3+])N=C=O | N | 219.1 |